A distorted molecule, calculated positions (Å), relaxed positions (Å), forces (eV/Å, ±0.009) and work on the way back, half of force times distance (eV). Atoms in the order of the SMILES, hydrogens last

**CC#CCC(=O)C1CC1**

atom  x (Å)   y (Å)   z (Å)   x0 (Å)  y0 (Å)  z0 (Å)  Fx (eV/Å)  Fy (eV/Å)  Fz (eV/Å)  work (eV)
C1    -1.218  3.064   1.552   -1.218  3.064   1.552   0.011      -0.019     0.004      0.000
C2    -0.686  1.704   1.570   -0.686  1.704   1.570   -0.036     0.106      -0.002     0.000
C3    -0.252  0.580   1.595   -0.252  0.580   1.595   -0.040     -0.066     -0.005     0.000
C4    0.251   -0.792  1.593   0.251   -0.792  1.593   -3.354     -0.009     -0.787     0.000
C5    0.113   -1.471  0.236   0.113   -1.471  0.236   -0.087     -0.014     -0.066     0.000
O6    -0.360  -2.583  0.146   -0.360  -2.583  0.146   0.009      -0.013     -0.004     0.000
C7    0.621   -0.731  -0.944  0.621   -0.731  -0.944  0.019      0.014      0.036      0.000
C8    1.274   -1.562  -2.029  1.274   -1.562  -2.029  0.011      0.023      -0.016     0.000
C9    -0.075  -0.987  -2.262  -0.075  -0.987  -2.262  -0.017     -0.019     0.017      0.000
H10   -1.777  3.268   2.463   -1.777  3.268   2.463   0.007      -0.001     -0.010     0.000
H11   -0.414  3.794   1.475   -0.414  3.794   1.475   -0.003     -0.003     0.005      0.000
H12   -1.886  3.203   0.705   -1.886  3.203   0.705   -0.004     0.003      0.000      0.000
H13   1.229   -0.793  1.828   1.315   -0.792  1.848   3.559      0.010      0.865      0.162
H14   -0.270  -1.406  2.324   -0.270  -1.406  2.324   -0.068     0.005      -0.023     0.000
H15   1.004   0.262   -0.763  1.004   0.262   -0.763  -0.004     -0.009     -0.005     0.000
H16   1.331   -2.621  -1.831  1.331   -2.621  -1.831  0.000      -0.018     0.005      0.000
H17   2.119   -1.120  -2.534  2.119   -1.120  -2.534  -0.008     -0.006     0.003      0.000
H18   -0.913  -1.665  -2.214  -0.913  -1.665  -2.214  0.005      0.004      -0.001     0.000
H19   -0.174  -0.146  -2.928  -0.174  -0.146  -2.928  0.004      0.011      -0.012     0.000

Sum of the work: 0.162 eV. Energy above the relaxed shape: 0.148 eV